Computed geometry (gas phase, Å, at the energy minimum):

20
C7H10O3
C 0.472 -0.229 -2.396
H -0.351 1.163 -0.578
C -1.809 0.683 1.249
C 1.389 -0.517 -1.472
C 1.257 -1.630 -0.471
H 0.609 0.588 -3.089
C -1.485 2.052 0.665
O -1.986 3.049 1.102
H 2.083 -2.331 -0.594
H 2.145 -1.202 1.552
C 1.261 -1.100 0.939
H -2.821 0.425 0.946
H -0.435 -0.814 -2.482
H 0.332 -2.174 -0.664
H 2.287 0.088 -1.405
O -0.642 2.066 -0.370
C 0.217 -0.475 1.476
H -1.782 0.764 2.335
H 0.215 -0.068 2.480
O -0.955 -0.340 0.777
SMILES: C=CC/C=C\OCC(=O)O

21
C7H11NO2
H 3.110 -0.555 0.360
O -3.978 -1.737 -0.202
C -1.913 -0.588 -0.322
H -4.132 -1.409 -2.695
H 2.226 1.756 -0.261
O -1.138 0.045 -1.321
H 0.020 0.132 1.152
C 0.032 0.601 -0.904
C 2.875 0.225 1.076
H 3.235 0.978 3.010
C 3.457 0.216 2.274
C -3.175 -1.176 -0.921
H 0.545 1.068 -1.734
H -2.206 0.124 0.452
H -1.354 -1.400 0.148
C 0.536 0.610 0.331
C 1.864 1.243 0.633
H 1.754 1.997 1.415
N -3.314 -1.031 -2.254
H 4.170 -0.548 2.548
H -2.613 -0.554 -2.787
SMILES: C=CC/C=C/OCC(N)=O

17
C6H9FO
F 0.224 1.042 2.890
C -0.090 0.812 -1.994
H 0.796 2.174 -3.335
H 0.802 -1.074 -1.602
C -1.001 -0.816 0.998
H 1.696 0.579 -3.085
C -0.042 -0.325 0.217
H -1.854 -1.350 0.604
H -0.923 1.468 -1.769
C -0.071 -0.505 -1.274
H 0.771 0.255 0.630
C 0.850 1.211 -2.849
O -1.082 -0.741 2.366
C 0.047 -0.317 3.030
H 0.941 -0.802 2.635
H -0.108 -0.524 4.083
H -0.956 -1.086 -1.546
SMILES: C=CC/C=C/OCF

17
C6H9FO
H 1.187 -1.848 -1.133
H -1.153 0.176 1.959
O -0.345 -0.596 -1.782
C 0.961 -0.160 0.136
H 0.598 2.532 2.838
C -0.418 0.967 1.860
C 0.234 1.096 0.514
C -0.136 1.739 2.908
H -0.520 1.311 -0.244
H -1.305 -1.130 -3.441
F -1.386 -2.584 -2.069
H 0.218 -2.045 -3.115
C -0.671 -1.581 -2.685
H -0.631 1.602 3.858
H 0.931 1.937 0.535
H 1.777 -0.488 0.765
C 0.660 -0.930 -0.905
SMILES: C=CC/C=C\OCF